Bond dissociation enthalpies (computed, isolated molecules, 298.15 K, ±0.6 kcal/mol)

O=C1CC(c2ccc(F)cc2)C(=O)N1:

| bond | radicals formed | bond dissociation enthalpy (kcal/mol) |
| --- | --- | --- |
| C-H | O=C1C[C](c2ccc(F)cc2)C(=O)N1 + [H] (hydrogen atom) | 80.2 |
| C-H | O=C1[CH]C(c2ccc(F)cc2)C(=O)N1 + [H] (hydrogen atom) | 94.8 |
| C-C | O=C1[CH]CC(=O)N1 + Fc1cc[c]cc1 | 96.4 |
| C-H | O=C1CC(c2[c]cc(F)cc2)C(=O)N1 + [H] (hydrogen atom) | 112.1 |
| C-H | O=C1CC(c2c[c]c(F)cc2)C(=O)N1 + [H] (hydrogen atom) | 115.4 |
| N-H | O=C1CC(c2ccc(F)cc2)C(=O)[N]1 + [H] (hydrogen atom) | 122.4 |
| C-F | O=C1CC(c2cc[c]cc2)C(=O)N1 + [F] (fluorine atom) | 126.5 |

O=C1CC(c2ccc([N+](=O)[O-])cc2)C(=O)N1:

| bond | radicals formed | bond dissociation enthalpy (kcal/mol) |
| --- | --- | --- |
| C-N | O=C1CC(c2cc[c]cc2)C(=O)N1 + O=[N+][O-] | 73.3 |
| C-H | O=C1C[C](c2ccc([N+](=O)[O-])cc2)C(=O)N1 + [H] (hydrogen atom) | 80.8 |
| C-H | O=C1[CH]C(c2ccc([N+](=O)[O-])cc2)C(=O)N1 + [H] (hydrogen atom) | 95.0 |
| C-C | O=C1[CH]CC(=O)N1 + O=[N+]([O-])c1cc[c]cc1 | 95.8 |
| C-H | O=C1CC(c2[c]cc([N+](=O)[O-])cc2)C(=O)N1 + [H] (hydrogen atom) | 112.5 |
| C-H | O=C1CC(c2c[c]c([N+](=O)[O-])cc2)C(=O)N1 + [H] (hydrogen atom) | 115.8 |
| N-H | O=C1CC(c2ccc([N+](=O)[O-])cc2)C(=O)[N]1 + [H] (hydrogen atom) | 122.8 |